Calculated deprotonation enthalpies (isolated molecules, 298.15 K, machine-learned potential, ±2 kJ/mol):

OCCc1ccc2cnnc(C(F)(F)F)c2n1:

ion formed: atom, deprotonation enthalpy (kJ/mol)
- [O-]CCc1ccc2cnnc(C(F)(F)F)c2n1: O, 1495

CC(=O)C1CCN(C2CC2)C(=O)C1:

- CC(=O)[C-]1CCN(C2CC2)C(=O)C1: C, 1503
- [CH2-]C(=O)C1CCN(C2CC2)C(=O)C1: C, 1503
- CC(=O)C1[CH-]C(=O)N(C2CC2)CC1: C, 1528

O=C1C(O)CCC1C1CO1:

- O=C1[C-](C2CO2)CCC1O: C, 1454
- O=C1[C-](O)CCC1C1CO1: C, 1491
- O=C1C([O-])CCC1C1CO1: O, 1508

COC(=O)N1CCC(O)CC1=O:

- COC(=O)N1CCC(O)[CH-]C1=O: C, 1478
- COC(=O)N1CCC([O-])CC1=O: O, 1508